Relaxed molecules: computed positions (Å); atoms in the order of the SMILES, hydrogens last

**C#CC[C@H](/C=C\C(C)C)OC=C**

atom x y z
C1 -3.502 -0.066 0.122
C2 -2.743 -0.358 -0.767
C3 -1.817 -0.740 -1.829
C4 -0.360 -0.717 -1.365
C5 0.131 0.679 -1.134
C6 0.386 1.268 0.036
C7 0.273 0.684 1.413
C8 -0.774 1.453 2.218
C9 1.628 0.747 2.118
O10 0.357 -1.321 -2.443
C11 1.611 -1.765 -2.181
C12 2.279 -1.726 -1.029
H13 -4.180 0.194 0.896
H14 -2.050 -1.748 -2.171
H15 -1.928 -0.069 -2.682
H16 -0.261 -1.341 -0.475
H17 0.262 1.248 -2.049
H18 0.716 2.304 0.011
H19 -0.044 -0.357 1.347
H20 -1.749 1.403 1.736
H21 -0.488 2.502 2.304
H22 -0.859 1.044 3.225
H23 2.392 0.194 1.574
H24 1.962 1.783 2.199
H25 1.557 0.337 3.126
H26 2.042 -2.198 -3.074
H27 3.270 -2.148 -1.001
H28 1.888 -1.284 -0.127

**CC#C[C@H](O)/C=C/C(=O)CC(=O)O**

atom x y z
C1 -2.858 -1.374 -3.693
C2 -2.583 -0.883 -2.347
C3 -2.349 -0.479 -1.235
C4 -2.080 0.031 0.116
O5 -2.204 1.440 0.191
C6 -0.701 -0.362 0.551
C7 0.250 0.510 0.890
C8 1.585 0.035 1.309
O9 1.858 -1.154 1.378
C10 2.577 1.117 1.660
C11 4.024 0.742 1.961
O12 4.851 1.598 2.114
O13 4.313 -0.553 2.062
H14 -3.910 -1.250 -3.941
H15 -2.264 -0.833 -4.427
H16 -2.612 -2.431 -3.767
H17 -2.788 -0.441 0.806
H18 -2.963 1.694 -0.337
H19 -0.491 -1.424 0.585
H20 0.064 1.573 0.859
H21 2.588 1.863 0.866
H22 2.193 1.643 2.538
H23 3.501 -1.066 1.863